# Bonds broken and formed (computed, isolated molecules, 298.15 K, bond dissociation enthalpies in kcal/mol, from a machine-learned potential, ±0.5 kcal/mol)

CC1CCCC(CO)N1 + C (methane) → CCC1CCCC(C)N1 + O (water); broken C-O in CC1CCCC(CO)N1 96.0, C-H in C (methane) 104.7; formed C-C in CCC1CCCC(C)N1 89.8, O-H in O (water) 118.6; ΔH 200.7 - 208.4 = -7.7 kcal/mol